Conformers, calculated (isolated molecules, atoms numbered as in the SMILES, hydrogens last, from a machine-learned potential, ±0.1 kcal/mol):

CC=C=CCC(N)=O:

| conformer | shape | relative energy (kcal/mol) |
| --- | --- | --- |
| 1 | C3-C4-C5-C6 118°; C4-C5-C6-N7 -97°; C5-C6-N7-H16 169° | 0.00 |
| 2 | C3-C4-C5-C6 -117°; C4-C5-C6-N7 99°; C5-C6-N7-H16 -170° | 0.03 |
| 3 | C3-C4-C5-C6 -124°; C4-C5-C6-N7 113°; C5-C6-N7-H16 -11° | 0.04 |
| 4 | C3-C4-C5-C6 -15°; C4-C5-C6-N7 -54°; C5-C6-N7-H16 22° | 0.65 |

CC=C=CCNC(C)=O:

| conformer | shape | relative energy (kcal/mol) |
| --- | --- | --- |
| 1 | C3-C4-C5-N6 -118°; C4-C5-N6-C7 -83°; C5-N6-C7-C8 174° | 0.00 |
| 2 | C3-C4-C5-N6 -120°; C4-C5-N6-C7 -89°; C5-N6-C7-C8 176° | 0.02 |
| 3 | C3-C4-C5-N6 -119°; C4-C5-N6-C7 -82°; C5-N6-C7-C8 175° | 0.05 |
| 4 | C3-C4-C5-N6 -119°; C4-C5-N6-C7 -82°; C5-N6-C7-C8 174° | 0.05 |
| 5 | C3-C4-C5-N6 119°; C4-C5-N6-C7 86°; C5-N6-C7-C8 -176° | 0.07 |

CC=C=CCOC(C)=O:

| conformer | shape | relative energy (kcal/mol) |
| --- | --- | --- |
| 1 | C3-C4-C5-O6 -110°; C4-C5-O6-C7 -76°; C5-O6-C7-C8 179° | 0.00 |
| 2 | C3-C4-C5-O6 112°; C4-C5-O6-C7 77°; C5-O6-C7-C8 -179° | 0.02 |
| 3 | C3-C4-C5-O6 6°; C4-C5-O6-C7 -79°; C5-O6-C7-C8 174° | 0.29 |
| 4 | C3-C4-C5-O6 -122°; C4-C5-O6-C7 -177°; C5-O6-C7-C8 179° | 0.48 |
| 5 | C3-C4-C5-O6 122°; C4-C5-O6-C7 178°; C5-O6-C7-C8 -178° | 0.52 |

CC=C=CCP(C)C:

| conformer | shape | relative energy (kcal/mol) |
| --- | --- | --- |
| 1 | C3-C4-C5-P6 -109°; C4-C5-P6-C7 74° | 0.00 |
| 2 | C3-C4-C5-P6 111°; C4-C5-P6-C7 -74° | 0.11 |
| 3 | C3-C4-C5-P6 -104°; C4-C5-P6-C7 54° | 0.15 |
| 4 | C3-C4-C5-P6 -104°; C4-C5-P6-C7 -48° | 0.28 |
| 5 | C3-C4-C5-P6 109°; C4-C5-P6-C7 169° | 1.10 |

CC=C=CCSC:

| conformer | shape | relative energy (kcal/mol) |
| --- | --- | --- |
| 1 | C3-C4-C5-S6 112°; C4-C5-S6-C7 -66° | 0.00 |
| 2 | C3-C4-C5-S6 112°; C4-C5-S6-C7 -66° | 0.11 |
| 3 | C3-C4-C5-S6 113°; C4-C5-S6-C7 171° | 1.69 |
| 4 | C3-C4-C5-S6 114°; C4-C5-S6-C7 170° | 1.79 |

CC=C=CC[Si](C)(C)C:

| conformer | shape | relative energy (kcal/mol) |
| --- | --- | --- |
| 1 | C3-C4-C5-Si6 -101°; C4-C5-Si6-C7 -177° | 0.00 |
| 2 | C3-C4-C5-Si6 101°; C4-C5-Si6-C7 -66° | 0.01 |
| 3 | C3-C4-C5-Si6 -102°; C4-C5-Si6-C7 64° | 0.12 |
| 4 | C3-C4-C5-Si6 -99°; C4-C5-Si6-C7 -56° | 0.13 |